# Bonds broken and formed, computed (gas phase, 298.15 K, bond dissociation enthalpies in kcal/mol, machine-learned potential, ±0.5 kcal/mol)

C1NC2COCNC2N1 + ClCl → ClC12NCNC1COCN2 + Cl; broken C-H in C1NC2COCNC2N1 93.8, Cl-Cl in ClCl 57.8; formed C-Cl in ClC12NCNC1COCN2 78.1, H-Cl in Cl 103.0; ΔH 151.6 - 181.1 = -29.5 kcal/mol

CC(C)(C)S(C)(=O)=O + OO → CO + CC(C)(O)S(C)(=O)=O; broken C-C in CC(C)(C)S(C)(=O)=O 87.7, O-O in OO 50.1; formed C-O in CO 91.8, C-O in CC(C)(O)S(C)(=O)=O 96.8; ΔH 137.8 - 188.6 = -50.8 kcal/mol

C=CC(OC)SC#N + Br → C=CC(Br)SC#N + CO; broken C-O in C=CC(OC)SC#N 71.6, Br-H in Br 87.2; formed C-Br in C=CC(Br)SC#N 51.8, O-H in CO 104.7; ΔH 158.8 - 156.5 = 2.3 kcal/mol

C=CCNC(=O)CCO + CCl → C + C=CC(Cl)NC(=O)CCO; broken H-C in C=CCNC(=O)CCO 79.7, C-Cl in CCl 83.6; formed H-C in C 104.7, C-Cl in C=CC(Cl)NC(=O)CCO 64.4; ΔH 163.3 - 169.1 = -5.8 kcal/mol